**Calculated conformers of C=C(NC(=O)N[C@H]1CC[C@H]2C[C@H]21)c1nc[nH]n1 (isolated molecules, atoms numbered as in the SMILES, hydrogens last, ±0.004 eV)**

conformer	shape	energy above the lowest (eV)
1	C1-C2-N3-C4 -4°; C2-N3-C4-O5 0°; N3-C4-N6-C7 -172°; C4-N6-C7-C8 70°; C1-C2-C13-N14 179°; hydrogen bond N3-H···N14 2.15 Å	0.000
2	C1-C2-N3-C4 0°; C2-N3-C4-O5 2°; N3-C4-N6-C7 168°; C4-N6-C7-C8 169°; C1-C2-C13-N14 -179°; hydrogen bond N3-H···N14 2.15 Å	0.008
3	C1-C2-N3-C4 26°; C2-N3-C4-O5 -177°; N3-C4-N6-C7 168°; C4-N6-C7-C8 168°; C1-C2-C13-N14 0°	0.033
4	C1-C2-N3-C4 -26°; C2-N3-C4-O5 175°; N3-C4-N6-C7 -172°; C4-N6-C7-C8 165°; C1-C2-C13-N14 0°	0.064
5	C1-C2-N3-C4 -4°; C2-N3-C4-O5 1°; N3-C4-N6-C7 -175°; C4-N6-C7-C8 -58°; C1-C2-C13-N14 180°; hydrogen bond N3-H···N14 2.14 Å	0.123